Isomers, computed (gas phase, 298.15 K)

C5H5NO2 (±1.5 kJ/mol)

isomer                   enthalpy above the lowest of these (kJ/mol)
C#C/C(C)=C/[N+](=O)[O-]  399.5
Cc1cc(C=O)on1            80.6
C#C/C=C(\C)[N+](=O)[O-]  380.8
N#CC(=O)/C=C/CO          55.4
CC(=O)CC(=O)C#N          0.0

C7H7ClO2 (±0.8 kJ/mol)

isomer            enthalpy above the lowest of these (kJ/mol)
Cl/C=C\OCc1ccco1  0.0
Cl/C=C/OCc1ccco1  2.7

C5H5FN2O2S2 (±2 kJ/mol)

isomer                    enthalpy above the lowest of these (kJ/mol)
NS(=O)(=O)/C=C/c1csnc1F   40.7
CS(=O)(=O)c1cc(F)nc(S)n1  0.0

C7H10F3N3O3S (±3 kJ/mol)

isomer                                     enthalpy above the lowest of these (kJ/mol)
NCc1c(OCCNO)nsc1OC(F)(F)F                  185.3
C[C@@H](Oc1[nH]c(N)nc1C(F)(F)F)S(C)(=O)=O  0.0
C[C@@H](COC(F)(F)F)CS(=O)(=O)c1cn[nH]n1    92.0

C7H13O3PS (±0.9 kJ/mol)

isomer                           enthalpy above the lowest of these (kJ/mol)
CP(C)[C@@H](C=O)/C=C/S(C)(=O)=O  0.0
CP(C)[C@@H](C=O)/C=C\S(C)(=O)=O  1.4

C12H14O (±1 kJ/mol)

isomer                   enthalpy above the lowest of these (kJ/mol)
C=C(/C=C\c1ccc(C)cc1)CO  21.2
C=C(/C=C/c1ccc(C)cc1)CO  0.0